Geometry and vibrations of N#Cc1oc(N)cc1CN, C6H7N3O (calculated, isolated molecules, Å, at the energy minimum):

Frequencies (harmonic, cm-1): 56, 120, 134, 148, 214, 223, 256, 333, 393, 410, 482, 547, 592, 612, 624, 681, 708, 784, 805, 861, 993, 1009, 1054, 1099, 1118, 1187, 1203, 1268, 1324, 1367, 1427, 1480, 1514, 1604, 1647, 1662, 1678, 2267, 3010, 3068, 3276, 3504, 3571, 3593, 3680
Zero-point energy: 344.5 kJ/mol
Entropy at 298.15 K (vibrations below 60 cm^-1 counted as 60): 405.2 J/(mol K)
Rotational constants (GHz): 1.554, 1.233, 0.708

17
N#Cc1oc(N)cc1CN
C 0.883 -0.241 1.606
H -0.481 1.457 1.380
N -1.100 1.853 -1.527
C 0.657 -2.139 -1.331
H 1.866 -1.036 3.160
C -0.045 0.552 0.998
N 1.579 -0.145 2.788
H 1.124 0.427 3.478
C 0.487 -1.159 -0.329
H -1.127 -0.194 -2.212
H -0.198 2.041 -1.946
H -2.278 0.248 -0.958
H -1.799 2.186 -2.177
C -0.304 -0.053 -0.269
O 1.225 -1.288 0.828
N 0.773 -2.924 -2.177
C -1.260 0.416 -1.313